Computed geometry (isolated molecules, Å, at the energy minimum)

NN[C@@H]1CCCCCN1/C=N/c1ccccc1O, C13H20N4O

38
NN[C@@H]1CCCCCN1/C=N/c1ccccc1O C13H20N4O
H -3.1284 2.8296 1.8882
H 1.7939 1.2484 2.2951
H 1.4432 2.5706 -2.0793
C 0.0090 -3.2282 -1.7345
C -0.4275 -0.4146 0.2782
H 0.8196 -1.6823 -2.3719
H 1.0945 2.7550 2.8639
H -0.7111 1.2455 -1.6365
H 2.8587 3.2621 1.3466
N -0.3728 -1.0726 -0.8254
H 2.6355 0.9299 0.1674
H 1.5973 0.8300 -1.9360
N -2.4674 2.1979 1.4607
H -2.6424 2.1745 0.4611
C -0.2005 1.5996 1.6428
C -1.0974 -5.2017 -0.9340
H -2.5168 -4.9056 0.6506
C -0.0672 1.6827 -0.8739
H -0.6196 -0.8904 1.2409
N -1.1593 2.6729 1.7573
C -0.6699 -2.4471 -0.7863
C 2.4021 1.9084 -0.2580
H 1.4020 3.6853 0.4935
C 1.1968 2.1101 1.9904
H -1.2586 -6.2687 -0.9913
C 1.3733 1.7376 -1.3761
H 3.3293 2.2772 -0.6978
C 1.9687 2.8343 0.8837
H -2.1663 -2.4620 0.7501
C -1.5905 -3.0635 0.0586
C -1.7981 -4.4386 -0.0073
H -0.5016 0.8503 2.3742
N -0.2445 0.9189 0.3452
H -0.4230 2.6952 -0.6766
O 0.8820 -2.6262 -2.5813
H 0.3482 -5.1704 -2.5415
H -0.8946 3.4526 1.1649
C -0.1966 -4.5967 -1.8057

Rotational constants (GHz): 0.773, 0.226, 0.193

C(=N\c1nncc2nnccc12)/[C@@H]1CNSC1, C10H10N6S

27
C(=N\c1nncc2nnccc12)/[C@@H]1CNSC1 C10H10N6S
C 0.9414 1.2001 1.2941
C -1.7703 -1.2718 -2.5714
H -0.1960 -2.7726 -2.4422
H -1.6940 -3.7814 -0.9184
N 1.7102 3.1040 2.5823
H 3.9335 2.7898 1.2128
C 1.3136 0.2698 0.2738
N -2.6272 -0.6168 -1.5947
C -1.4285 -2.7642 -0.6433
H -2.1047 0.1282 -1.1448
N 2.4940 0.2513 -0.2863
H -1.3364 -0.5314 -3.2439
C 3.1591 2.0739 0.9730
C -0.6909 -2.0586 -1.7813
C 0.3223 -1.0716 -1.2986
H -2.3744 -1.9690 -3.1502
N 3.4405 1.1789 0.0664
H 0.9961 -0.6372 -2.0413
C -0.2839 1.2561 1.9645
H -1.0735 0.5473 1.7592
N 0.5600 3.1564 3.1957
C -0.4130 2.2551 2.9003
H -1.3198 2.3837 3.4723
H -0.8382 -2.7622 0.2683
C 1.9060 2.1427 1.6452
N 0.3541 -0.6904 -0.0831
S -2.9799 -1.8102 -0.4084

Rotational constants (GHz): 0.843, 0.258, 0.211

O=Cc1nc(C(=O)O)c[nH]1, C5H4N2O3

14
O=Cc1nc(C(=O)O)c[nH]1 C5H4N2O3
H 2.4267 -1.3375 1.4763
N -0.0315 -0.6502 0.5321
C -0.3301 1.0538 -0.9156
C -2.3884 -0.2662 -0.1469
H -0.7286 1.7924 -1.5856
H -1.8564 -1.6195 1.0413
N 0.9896 0.9390 -0.6196
C 1.1306 -0.0953 0.2534
O -3.2231 0.3333 -0.7666
H 1.7540 1.4962 -0.9637
O 3.4534 0.0853 0.4556
C -0.9485 0.0595 -0.1924
C 2.4370 -0.4907 0.7779
O -2.6848 -1.3001 0.6538

Rotational constants (GHz): 4.243, 0.753, 0.640

CN(CNN)c1c[nH]cc1Cc1nnno1, C8H13N7O

29
CN(CNN)c1c[nH]cc1Cc1nnno1 C8H13N7O
H 1.1248 -2.6123 -1.4592
C -1.1515 -0.4858 0.0745
C 0.8788 -1.6082 -1.1113
N 0.9784 2.1120 -1.1180
N 1.3142 2.9558 -0.0123
C -2.3929 -0.9197 0.4865
H 2.0169 3.6035 -0.3392
H -3.3275 -2.8027 0.2744
C -0.3342 1.5525 -0.9443
C -1.4028 -2.6376 -0.5591
N 2.7856 -0.3145 -0.1415
H -2.2375 1.7964 1.0687
C -1.2014 1.5432 1.3336
H -1.2071 0.9740 2.2615
H -1.3001 -3.6414 -0.9322
N -2.5270 -2.2295 0.0939
C -0.5228 -1.5835 -0.5895
H 1.0341 -0.9277 -1.9486
C 1.8630 -1.2253 -0.0615
N 3.4044 -0.3527 1.0880
H 1.7349 2.4023 0.7290
H -3.1682 -0.4200 1.0370
H -0.6544 2.4693 1.4791
H 1.6586 1.3621 -1.1811
H -1.0556 2.3736 -0.9671
H -0.5234 0.9045 -1.7997
N 2.9020 -1.2140 1.8379
O 1.8539 -1.8402 1.1086
N -0.5433 0.7659 0.2915

Rotational constants (GHz): 0.664, 0.521, 0.361

COC(=O)[C@@H](O)N1CN[C@@H]2CC[C@@]2(CCO)[C@]1(Cl)[N+](=O)[O-], C11H18ClN3O6

39
COC(=O)[C@@H](O)N1CN[C@@H]2CC[C@@]2(CCO)[C@]1(Cl)[N+](=O)[O-] C11H18ClN3O6
C 1.0161 -4.4634 1.0317
H 1.9016 -4.4216 1.6537
H 0.2899 2.4846 3.3124
H -0.6207 3.3239 -0.0787
C 0.5325 1.5603 0.3397
C -0.1993 1.1086 1.6077
O 1.0252 0.3905 -2.7390
C 1.3312 2.5013 1.2803
N 1.6218 0.7117 -1.7280
O 1.0246 -3.2413 0.2763
O -0.9024 -3.8797 -0.6801
H -2.0577 0.9269 0.8232
O 2.6013 1.4291 -1.6787
C -1.0025 -0.7925 0.6763
N -1.4205 0.3818 1.3962
C -0.0076 -3.0812 -0.5348
H 0.1165 -4.5196 1.6385
C 0.0504 -1.7609 -1.3207
H 1.0524 -5.3158 0.3593
C -0.2404 2.4729 -0.6445
Cl 2.4805 -0.4199 0.5143
H -1.8656 -1.2935 0.2434
C 0.0970 2.4725 2.2437
N -0.0556 -0.5818 -0.4803
O -2.5901 1.9724 -0.7187
C -1.3927 1.9783 -1.5070
H 2.1903 2.0077 1.7261
H 1.0114 -1.7390 -1.8316
H 0.5145 2.8893 -1.3169
H -1.2078 0.9919 -1.9250
H -0.6342 3.2373 1.9950
H -1.5119 2.6891 -2.3276
H 0.4823 0.4154 2.1118
H -3.3068 1.6547 -1.2710
H 1.6273 3.4570 0.8559
O -0.9967 -1.7754 -2.2444
C 1.0355 0.2939 -0.3467
H -1.4781 -2.6009 -2.0991
H -0.5115 -1.4645 1.3876

Rotational constants (GHz): 0.416, 0.255, 0.242

COC(=O)[C@@H](O)N1CN[C@@H]2CC[C@]2(CCO)[C@@]1(Cl)[N+](=O)[O-], C11H18ClN3O6

39
COC(=O)[C@@H](O)N1CN[C@@H]2CC[C@]2(CCO)[C@@]1(Cl)[N+](=O)[O-] C11H18ClN3O6
C 1.5026 -0.1110 -1.9794
H -1.1227 3.1191 1.5080
H -1.9432 -1.5648 1.4838
H 2.9625 -0.7987 -0.0288
O 1.2784 1.1067 -2.6163
H -2.0785 0.4597 2.6147
O -2.4661 2.8819 3.0579
C -0.5308 0.1467 1.2055
O -0.7877 2.7435 -0.8521
O 0.8526 -2.4125 -2.2012
H -1.0894 -2.4647 -3.9781
H 2.3206 0.7923 1.5479
N 1.9710 -0.1508 1.6698
H -2.4691 1.0665 1.0218
H -0.5214 2.3843 2.9860
H 0.4989 1.0234 -3.1738
C -0.0872 0.4942 -0.2171
C 0.0280 -1.4454 2.5883
H -0.5981 -1.6980 -5.5174
C -0.2553 -2.1013 -4.5725
C -0.8835 -1.3630 1.3445
H 0.6620 0.6478 3.0487
C -1.3622 2.4083 2.2961
H -0.5220 -1.9594 0.5088
H -0.5241 -1.4197 3.5246
H 2.5778 -0.3064 -1.9866
H 0.4562 -2.9069 -4.7280
H 1.6376 -1.8277 0.5017
C -1.6681 1.0084 1.7640
N 0.0552 2.0706 -0.3011
C 0.8646 -1.3139 -2.6895
N 1.1134 -0.0845 -0.5895
Cl -1.4462 0.0886 -1.3496
C 0.6400 -0.0743 2.2375
H 0.7386 -2.2679 2.6201
O 0.3816 -1.0077 -3.8942
C 1.9563 -0.7915 0.3867
O 1.0202 2.4971 0.3108
H -3.1625 3.1313 2.4482

Rotational constants (GHz): 0.495, 0.233, 0.210